## Electron affinities of radicals, calculated (gas phase, 298.15 K, ±2 kJ/mol)

| radical | anion | electron affinity (kJ/mol) |
| --- | --- | --- |
| CO[C](N)C(=O)NCCO | CO[C-](N)C(=O)NCCO | 131.3 |
| COC([NH])C(=O)NCCO | COC([NH-])C(=O)NCCO | 218.0 |
| COC(N)C(=O)[N]CCO | COC(N)C(=O)[N-]CCO | 323.4 |
| COC(N)C(=O)NCC[O] | COC(N)C(=O)NCC[O-] | 240.2 |
| CC(C)c1cccc2c1[N]C(N(C)C)=C2 | CC(C)c1cccc2cc(N(C)C)[n-]c12 | 209.5 |
| [NH]CNC(=O)c1cccc(Cl)c1 | [NH-]CNC(=O)c1cccc(Cl)c1 | 157.6 |
| NC[N]C(=O)c1cccc(Cl)c1 | NC[N-]C(=O)c1cccc(Cl)c1 | 313.6 |
| [CH2]C(=O)Nc1ccc(-c2ccccc2)o1 | [CH2-]C(=O)Nc1ccc(-c2ccccc2)o1 | 202.9 |
| CC(=O)[N]c1ccc(-c2ccccc2)o1 | CC(=O)[N-]c1ccc(-c2ccccc2)o1 | 239.0 |
| [NH]c1ccc(C=CCl)cc1 | [NH-]c1ccc(C=CCl)cc1 | 196.0 |
| C=Cc1cscc1C([O])=O | C=Cc1cscc1C(=O)[O-] | 359.5 |